## Conformers, computed (isolated molecules, atoms numbered as in the SMILES, hydrogens last, ±0.1 kcal/mol)

### C=C/C=C/C=C/CCO

| conformer | shape | energy above the lowest (kcal/mol) |
| --- | --- | --- |
| 1 | C1-C2-C3-C4 180°; C3-C4-C5-C6 -180°; C5-C6-C7-C8 121°; C6-C7-C8-O9 64°; C7-C8-O9-H21 -176° | 0.00 |
| 2 | C1-C2-C3-C4 180°; C3-C4-C5-C6 -180°; C5-C6-C7-C8 -14°; C6-C7-C8-O9 -66°; C7-C8-O9-H21 50° | 0.14 |
| 3 | C1-C2-C3-C4 180°; C3-C4-C5-C6 179°; C5-C6-C7-C8 -111°; C6-C7-C8-O9 -61°; C7-C8-O9-H21 73° | 0.18 |
| 4 | C1-C2-C3-C4 -180°; C3-C4-C5-C6 -179°; C5-C6-C7-C8 116°; C6-C7-C8-O9 175°; C7-C8-O9-H21 64° | 0.21 |
| 5 | C1-C2-C3-C4 180°; C3-C4-C5-C6 179°; C5-C6-C7-C8 117°; C6-C7-C8-O9 -66°; C7-C8-O9-H21 177° | 0.69 |

### C=C/C=C/C=C\CCO

| conformer | shape | energy above the lowest (kcal/mol) |
| --- | --- | --- |
| 1 | C1-C2-C3-C4 -179°; C3-C4-C5-C6 -178°; C5-C6-C7-C8 -98°; C6-C7-C8-O9 64°; C7-C8-O9-H21 -54° | 0.00 |
| 2 | C1-C2-C3-C4 180°; C3-C4-C5-C6 -180°; C5-C6-C7-C8 91°; C6-C7-C8-O9 59°; C7-C8-O9-H21 -67° | 1.52 |
| 3 | C1-C2-C3-C4 179°; C3-C4-C5-C6 179°; C5-C6-C7-C8 105°; C6-C7-C8-O9 176°; C7-C8-O9-H21 179° | 1.64 |
| 4 | C1-C2-C3-C4 179°; C3-C4-C5-C6 179°; C5-C6-C7-C8 109°; C6-C7-C8-O9 175°; C7-C8-O9-H21 65° | 1.80 |
| 5 | C1-C2-C3-C4 180°; C3-C4-C5-C6 179°; C5-C6-C7-C8 -126°; C6-C7-C8-O9 -61°; C7-C8-O9-H21 -67° | 2.03 |

### CP(C)CCC[Si](C)(C)C

| conformer | shape | energy above the lowest (kcal/mol) |
| --- | --- | --- |
| 1 | C1-P2-C4-C5 -177°; P2-C4-C5-C6 -178°; C4-C5-C6-Si7 180°; C5-C6-Si7-C8 -59° | 0.00 |
| 2 | C1-P2-C4-C5 77°; P2-C4-C5-C6 69°; C4-C5-C6-Si7 179°; C5-C6-Si7-C8 -59° | 0.37 |
| 3 | C1-P2-C4-C5 75°; P2-C4-C5-C6 176°; C4-C5-C6-Si7 64°; C5-C6-Si7-C8 38° | 0.72 |
| 4 | C1-P2-C4-C5 52°; P2-C4-C5-C6 -180°; C4-C5-C6-Si7 -180°; C5-C6-Si7-C8 -60° | 0.88 |
| 5 | C1-P2-C4-C5 74°; P2-C4-C5-C6 59°; C4-C5-C6-Si7 62°; C5-C6-Si7-C8 -81° | 0.89 |

### O=C(O)CC=C=CCO

| conformer | shape | energy above the lowest (kcal/mol) |
| --- | --- | --- |
| 1 | O1-C2-O3-H10 1°; O1-C2-C4-C5 29°; C2-C4-C5-C6 21°; C6-C7-C8-O9 100°; C7-C8-O9-H17 -61°; hydrogen bond O9-H···O1 2.11 Å | 0.00 |
| 2 | O1-C2-O3-H10 1°; O1-C2-C4-C5 -71°; C2-C4-C5-C6 72°; C6-C7-C8-O9 95°; C7-C8-O9-H17 -63°; hydrogen bond O9-H···O1 2.12 Å | 0.67 |
| 3 | O1-C2-O3-H10 0°; O1-C2-C4-C5 -10°; C2-C4-C5-C6 -132°; C6-C7-C8-O9 119°; C7-C8-O9-H17 -59° | 1.00 |
| 4 | O1-C2-O3-H10 1°; O1-C2-C4-C5 12°; C2-C4-C5-C6 130°; C6-C7-C8-O9 120°; C7-C8-O9-H17 -60° | 1.14 |
| 5 | O1-C2-O3-H10 0°; O1-C2-C4-C5 -8°; C2-C4-C5-C6 -130°; C6-C7-C8-O9 -124°; C7-C8-O9-H17 -171° | 2.20 |

### Cc1ccc(C[C@@H](C)CN)cc1

| conformer | shape | energy above the lowest (kcal/mol) |
| --- | --- | --- |
| 1 | C4-C5-C6-C7 -79°; C5-C6-C7-C8 174°; C6-C7-C9-N10 -62°; C7-C9-N10-H26 169° | 0.00 |
| 2 | C4-C5-C6-C7 75°; C5-C6-C7-C8 66°; C6-C7-C9-N10 65°; C7-C9-N10-H26 -171° | 0.23 |
| 3 | C4-C5-C6-C7 70°; C5-C6-C7-C8 63°; C6-C7-C9-N10 175°; C7-C9-N10-H26 73° | 0.58 |
| 4 | C4-C5-C6-C7 -74°; C5-C6-C7-C8 174°; C6-C7-C9-N10 -63°; C7-C9-N10-H26 63° | 0.78 |
| 5 | C4-C5-C6-C7 -103°; C5-C6-C7-C8 64°; C6-C7-C9-N10 -63°; C7-C9-N10-H26 59° | 0.98 |

### C=C(C)c1cc(CC)on1

| conformer | shape | energy above the lowest (kcal/mol) |
| --- | --- | --- |
| 1 | C1-C2-C4-C5 -1°; C5-C6-C7-C8 -115° | 0.00 |
| 2 | C1-C2-C4-C5 172°; C5-C6-C7-C8 113° | 1.95 |